Distorted molecules: calculated positions (bohr), displacements from the relaxed shape (bohr), forces (hartree/bohr, ±0.00018) and work on the way back, half of force times distance (hartree); atoms in the order of the SMILES, hydrogens last

# COCCN(C=O)CC(F)(F)F

atom x y z dx dy dz Fx Fy Fz work
C1 5.696 1.852 -0.618 0.107 -0.064 0.118 -0.0963 -0.0525 -0.1852 0.0144
O2 3.346 0.444 -0.050 -0.076 -0.055 0.054 0.0336 0.0164 0.0038 0.0016
C3 2.110 -0.521 -2.203 -0.140 0.000 0.071 0.0651 0.0072 -0.0460 0.0062
C4 -0.034 -2.017 -1.434 0.105 -0.164 0.022 -0.0764 0.0814 -0.0193 0.0109
N5 -2.005 0.002 -0.376 -0.037 0.113 -0.008 0.0333 -0.0491 -0.0296 0.0033
C6 -3.532 1.207 -2.008 0.010 0.034 -0.068 -0.0147 0.0015 -0.0201 -0.0006
O7 -3.600 0.871 -4.330 -0.018 -0.048 -0.112 0.0019 0.0070 0.0392 0.0024
C8 -1.990 0.438 2.225 -0.051 0.027 -0.074 0.0119 -0.0341 0.0374 0.0021
C9 -3.591 -1.557 3.760 -0.059 -0.122 -0.038 0.0045 0.0494 -0.0366 0.0025
F10 -6.003 -1.487 2.977 -0.046 -0.136 -0.124 -0.0012 -0.0051 0.0014 -0.0003
F11 -2.768 -3.867 3.566 -0.017 -0.045 0.049 0.0071 -0.0233 -0.0023 -0.0004
F12 -3.519 -0.843 6.118 -0.099 0.037 -0.143 -0.0027 0.0000 0.0310 0.0021
H13 5.099 3.452 -2.053 0.002 -0.074 -0.119 0.0132 -0.0272 0.0276 0.0006
H14 6.364 2.600 0.817 -0.048 0.003 -0.198 0.0561 0.0659 0.1445 0.0156
H15 7.189 0.768 -1.646 0.215 0.018 0.086 -0.0165 -0.0024 0.0104 0.0013
H16 3.416 -1.878 -3.199 -0.098 -0.007 0.009 -0.0042 0.0092 0.0063 -0.0002
H17 1.779 0.992 -3.714 -0.012 0.012 -0.091 -0.0066 -0.0165 0.0251 0.0012
H18 -1.009 -2.808 -3.016 0.005 -0.059 0.071 -0.0024 -0.0061 -0.0116 0.0002
H19 0.351 -3.360 -0.125 0.048 -0.065 -0.067 0.0102 -0.0356 0.0447 0.0001
H20 -4.810 2.523 -0.909 -0.013 0.040 0.018 0.0079 -0.0054 -0.0163 0.0003
H21 -2.773 2.246 2.698 -0.071 -0.040 0.033 -0.0025 0.0105 0.0032 0.0001
H22 -0.004 0.231 2.979 0.008 -0.113 -0.030 -0.0214 0.0087 -0.0076 0.0005

Sum of the work: 0.0638 hartree. Energy above the relaxed shape: 0.0621 hartree

# CONC(=O)NP(C)C

atom x y z dx dy dz Fx Fy Fz work
C1 4.141 -4.934 -0.287 0.128 0.371 0.118 -0.0616 -0.1403 -0.0363 0.0321
O2 2.047 -4.318 1.146 0.000 0.000 0.000 0.0103 0.0243 0.0062 0.0000
N3 2.748 -1.873 1.941 0.000 0.000 0.000 -0.0131 0.0166 0.0154 0.0000
C4 0.960 0.024 1.417 0.000 0.000 0.000 -0.0008 0.0025 0.0023 0.0000
O5 1.056 1.994 2.592 0.000 0.000 0.000 0.0001 0.0005 -0.0008 0.0000
N6 -0.666 -0.515 -0.503 0.000 0.000 0.000 0.0008 0.0002 0.0009 0.0000
P7 -2.948 1.437 -1.793 0.000 0.000 0.000 -0.0005 0.0000 -0.0006 0.0000
C8 -1.113 4.284 -2.469 0.000 0.000 0.000 0.0004 -0.0007 0.0001 0.0000
C9 -4.659 2.502 1.013 0.000 0.000 0.000 0.0004 0.0000 0.0004 0.0000
H10 3.369 -7.161 -0.997 0.000 0.000 0.000 0.0253 0.0547 0.0141 0.0000
H11 4.321 -4.096 -2.043 0.000 0.000 0.000 0.0067 0.0334 -0.0259 0.0000
H12 5.763 -5.476 0.665 0.000 0.000 0.000 0.0333 0.0076 0.0244 0.0000
H13 3.139 -1.906 3.812 0.000 0.000 0.000 -0.0003 0.0011 0.0009 0.0000
H14 -0.593 -2.314 -1.114 0.000 0.000 0.000 -0.0004 -0.0005 -0.0007 0.0000
H15 -2.428 5.740 -3.095 0.000 0.000 0.000 -0.0001 0.0003 -0.0001 0.0000
H16 -0.083 4.941 -0.816 0.000 0.000 0.000 0.0000 0.0001 0.0000 0.0000
H17 0.199 3.902 -4.007 0.000 0.000 0.000 -0.0002 0.0001 0.0001 0.0000
H18 -5.673 0.911 1.835 0.000 0.000 0.000 -0.0001 0.0000 0.0000 0.0000
H19 -3.402 3.330 2.414 0.000 0.000 0.000 -0.0003 -0.0001 -0.0003 0.0000
H20 -6.048 3.898 0.407 0.000 0.000 0.000 0.0000 0.0001 0.0000 0.0000

Sum of the work: 0.0321 hartree. Energy above the relaxed shape: 0.0380 hartree